**Reaction enthalpies from bond strengths, computed (isolated molecules, 298.15 K, bond dissociation enthalpies in kJ/mol, from a machine-learned potential, ±2 kJ/mol)**

C=CC(CO)OC(=O)CC#CC + OO (hydrogen peroxide) -> CC#CCC(=O)OO + C=CC(O)CO: ΔH -8.4 kJ/mol
  broken: O-C in C=CC(CO)OC(=O)CC#CC 321.5, O-O in OO (hydrogen peroxide) 209.5
  formed: O-O in CC#CCC(=O)OO 187.9, C-O in C=CC(O)CO 351.5